Distorted molecules, calculated positions (Å) and forces (eV/Å, ±0.009). Atoms in the order of the SMILES, hydrogens last

CC(=O)/C=C/[C@@H]1C[C@H]1c1ccc(N)cc1

Energy above the relaxed shape: 2.15 eV

atom x y z Fx Fy Fz
C1 0.82 4.46 -2.46 2.21 0.19 -0.57
C2 1.27 3.14 -3.10 0.98 1.39 -0.91
O3 2.08 3.12 -4.03 -0.19 0.62 0.25
C4 0.78 1.91 -2.63 -1.57 -1.84 2.14
C5 -0.09 1.83 -1.58 -0.11 -1.84 -0.20
C6 -0.57 0.47 -1.07 -1.70 5.96 2.51
C7 -1.98 0.48 -0.43 0.90 0.13 -0.37
C8 -0.78 0.43 0.46 -0.75 -4.63 -1.64
C9 -0.48 -0.98 1.05 1.76 4.47 3.37
C10 -0.75 -2.15 0.53 0.19 -3.39 0.32
C11 -0.40 -3.40 1.17 0.69 5.71 2.15
C12 0.20 -3.31 2.43 -0.38 -3.05 -1.95
N13 0.53 -4.56 3.05 1.13 5.18 4.49
C14 0.47 -2.05 2.97 3.21 -5.25 5.27
C15 0.20 -0.98 2.35 -1.95 7.15 -3.11
H16 1.32 5.28 -3.02 -0.47 -0.67 0.62
H17 -0.22 4.60 -2.48 -1.76 0.10 -0.41
H18 1.06 4.53 -1.39 0.37 -0.16 -0.22
H19 1.16 0.96 -3.06 -0.27 0.98 0.10
H20 -0.52 2.69 -1.01 0.56 -0.54 -0.75
H21 -0.39 -0.38 -1.54 1.37 -3.20 -1.87
H22 -2.59 -0.38 -0.64 0.08 -0.20 0.35
H23 -2.52 1.40 -0.43 -0.31 0.64 -0.16
H24 -0.57 1.25 1.06 0.55 1.27 0.83
H25 -1.22 -2.20 -0.38 -1.00 -0.31 -1.96
H26 -0.63 -4.26 0.74 -0.87 -3.70 -1.76
H27 1.34 -4.41 3.73 -1.75 -0.84 -1.57
H28 0.65 -5.29 2.46 0.66 -2.68 -2.36
H29 1.08 -2.07 3.95 -1.28 0.25 -1.55
H30 0.43 0.04 2.85 -0.29 -1.73 -1.02

Bond to hydrogen, length, relaxed length, force on H away from its neighbour:
C1–H16 1.11 1.08 -1.02
C1–H17 1.05 1.09 1.77
C1–H18 1.10 1.08 -0.14
C4–H19 1.11 1.08 -0.97
C5–H20 1.12 1.09 -1.01
C6–H21 0.99 1.08 3.89
C7–H22 1.08 1.08 0.05
C7–H23 1.07 1.09 0.71
C8–H24 1.04 1.08 1.60
C10–H25 1.03 1.09 2.21
C11–H26 0.99 1.08 4.19
N13–H27 1.07 1.01 -2.44
N13–H28 0.95 1.01 3.62
C14–H29 1.15 1.08 -2.00
C15–H30 1.16 1.08 -2.02

C=C[C@@H](N)S/C=C/Cl

Energy above the relaxed shape: 4.03 eV

atom x y z Fx Fy Fz
C1 0.30 1.81 -1.31 -4.03 2.52 -2.67
C2 1.08 1.34 -0.34 -3.70 -0.31 0.85
C3 0.46 0.83 1.06 0.42 -3.40 -7.71
N4 -0.87 0.99 1.17 -3.31 0.35 -7.11
S5 1.16 -0.88 1.20 -0.11 -0.27 0.15
C6 0.33 -1.56 -0.16 -4.35 -6.13 3.54
C7 -0.60 -2.77 0.05 5.49 7.92 -7.66
Cl8 -1.14 -3.55 -1.34 -0.47 -0.61 0.11
H9 0.55 2.27 -2.37 0.38 -1.45 2.46
H10 -0.90 2.01 -1.22 3.04 -0.73 0.43
H11 2.03 1.14 -0.66 2.73 -0.49 0.27
H12 0.90 1.42 1.65 3.79 4.05 5.60
H13 -1.20 0.73 1.99 -1.99 -1.47 4.75
H14 -1.54 0.52 0.36 2.68 1.41 2.74
H15 0.44 -1.40 -1.14 0.97 1.43 -3.28
H16 -0.66 -2.96 0.96 -1.54 -2.85 7.52

Bond to hydrogen, length, relaxed length, force on H away from its neighbour:
C1–H9 1.18 1.08 -2.69
C1–H10 1.22 1.08 -3.08
C2–H11 1.02 1.07 2.55
C3–H12 0.94 1.09 7.80
N4–H13 0.92 1.01 5.36
N4–H14 1.15 1.01 -4.06
C6–H15 1.00 1.08 3.55
C7–H16 0.93 1.08 8.03

COP(=O)(/C=C/CSC)OC

Energy above the relaxed shape: 4.28 eV

atom x y z Fx Fy Fz
C1 -1.45 0.11 3.15 -2.48 6.05 -2.67
O2 -0.58 0.28 2.07 0.97 -1.90 -2.04
P3 -1.11 0.46 0.48 8.21 -0.29 6.01
O4 -2.20 -0.26 0.12 -6.63 -4.43 -2.76
C5 0.41 0.18 -0.41 1.79 4.37 4.96
C6 0.35 -0.59 -1.41 2.68 -0.26 -4.66
C7 1.49 -0.66 -2.38 4.46 -1.49 3.36
S8 2.16 -2.43 -2.29 -0.63 0.11 0.36
C9 2.66 -2.56 -0.54 -1.01 2.36 0.06
O10 -1.25 1.91 0.68 -1.28 7.78 -0.64
C11 -2.03 2.75 -0.27 -0.17 -10.04 -4.02
H12 -1.03 -0.23 4.00 1.84 -1.38 2.49
H13 -1.81 1.26 3.33 0.50 -2.54 0.37
H14 -2.35 -0.37 2.89 -0.89 -1.13 -0.29
H15 1.44 0.85 -0.09 -3.12 -2.17 -0.96
H16 -0.50 -0.98 -1.86 -1.87 -1.08 0.06
H17 1.22 -0.64 -3.37 -0.58 0.64 -2.30
H18 2.56 -0.11 -2.11 -3.33 -0.53 -0.66
H19 1.88 -2.35 0.24 0.35 -0.12 -1.06
H20 3.48 -1.86 -0.39 0.05 -0.26 0.14
H21 2.96 -3.55 -0.43 0.79 -1.78 0.25
H22 -2.19 3.71 -0.13 -0.82 4.43 2.02
H23 -2.94 1.94 -0.49 1.32 3.13 0.76
H24 -1.54 2.63 -1.29 -0.14 0.53 1.24

Bond to hydrogen, length, relaxed length, force on H away from its neighbour:
C1–H12 1.01 1.08 3.33
C1–H13 1.22 1.09 -2.49
C1–H14 1.05 1.09 1.35
C5–H15 1.27 1.09 -3.92
C6–H16 1.04 1.09 1.91
C7–H17 1.03 1.09 2.38
C7–H18 1.23 1.09 -3.27
C9–H19 1.12 1.08 -1.00
C9–H20 1.09 1.09 -0.11
C9–H21 1.04 1.09 1.95
C11–H22 0.98 1.08 4.75
C11–H23 1.24 1.08 -3.15
C11–H24 1.14 1.09 -1.23